# Reaction thermochemistry (computed, gas phase, 298.15 K, ±2 kJ/mol)

reaction: heat of reaction (kJ/mol)
- CC(C)(N)C#N + chlorine (ClCl) = CC(N)(C#N)CCl + hydrogen chloride (Cl): -112
- CC(C)(N)C#N + methane (C) = ethane (CC) + CC(N)C#N: 28
- CC(C)(N)C#N + water (O) = CC(C)(N)C(N)=O: -82